**Computed heats of reaction (isolated molecules, 298.15 K, ±2 kJ/mol)**

| reaction | type | ΔH (kJ/mol) | ΔG (kJ/mol) |
| --- | --- | --- | --- |
| O=S(=O)(C=NO)CCl + hydrogen chloride, Cl -> CS(=O)(=O)C=NO + chlorine, ClCl | reverse of the chlorination of a saturated carbon | 89.6 | 87.6 |